**Conformers (computed, isolated molecules, atoms numbered as in the SMILES, hydrogens last, from a machine-learned potential, ±0.1 kcal/mol)**

CCOC[C@@H]1CNCc2[nH]c(NC(=O)[C@@H]3C[C@H]3CCO)nc21

conformer  shape                                                                                                                             relative energy (kcal/mol)
1          C1-C2-O3-C4 179°; C2-O3-C4-C5 180°; O3-C4-C5-C6 -65°; N10-C11-N12-C13 1°; C11-N12-C13-O14 -1°; hydrogen bond N10-H···O14 2.04 Å   0.00
2          C1-C2-O3-C4 179°; C2-O3-C4-C5 179°; O3-C4-C5-C6 -67°; N10-C11-N12-C13 -2°; C11-N12-C13-O14 -1°; hydrogen bond N10-H···O14 2.04 Å  0.30
3          C1-C2-O3-C4 179°; C2-O3-C4-C5 174°; O3-C4-C5-C6 57°; N10-C11-N12-C13 0°; C11-N12-C13-O14 -1°; hydrogen bond N10-H···O14 2.05 Å    0.40
4          C1-C2-O3-C4 -84°; C2-O3-C4-C5 -87°; O3-C4-C5-C6 -64°; N10-C11-N12-C13 0°; C11-N12-C13-O14 0°; hydrogen bond N10-H···O14 2.04 Å    1.53
5          C1-C2-O3-C4 -179°; C2-O3-C4-C5 -82°; O3-C4-C5-C6 -67°; N10-C11-N12-C13 0°; C11-N12-C13-O14 0°; hydrogen bond N10-H···O14 2.04 Å   4.55

CCOC[C@@H]1CNCc2[nH]c(NC(=O)[C@H]3C[C@H]3CCO)nc21

conformer  shape                                                                                                                                                                                                 relative energy (kcal/mol)
1          C1-C2-O3-C4 75°; C2-O3-C4-C5 177°; O3-C4-C5-C6 -64°; N10-C11-N12-C13 32°; C11-N12-C13-O14 -23°; hydrogen bond N10-H···O14 2.17 Å; hydrogen bond N12-H···O20 1.90 Å; hydrogen bond O20-H···N21 2.08 Å  0.00
2          C1-C2-O3-C4 -180°; C2-O3-C4-C5 178°; O3-C4-C5-C6 -65°; N10-C11-N12-C13 0°; C11-N12-C13-O14 -1°; hydrogen bond N10-H···O14 2.04 Å                                                                      0.49
3          C1-C2-O3-C4 -179°; C2-O3-C4-C5 172°; O3-C4-C5-C6 58°; N10-C11-N12-C13 1°; C11-N12-C13-O14 0°; hydrogen bond N10-H···O14 2.05 Å                                                                        2.42
4          C1-C2-O3-C4 -180°; C2-O3-C4-C5 180°; O3-C4-C5-C6 -64°; N10-C11-N12-C13 -1°; C11-N12-C13-O14 1°; hydrogen bond N10-H···O14 2.04 Å                                                                      3.18
5          C1-C2-O3-C4 -77°; C2-O3-C4-C5 177°; O3-C4-C5-C6 55°; N10-C11-N12-C13 0°; C11-N12-C13-O14 2°; hydrogen bond N7-H···O3 2.26 Å; hydrogen bond N10-H···O14 2.05 Å                                         3.93

NC(=O)[C@@H]1NCCCC[C@@H]1CC[C@@H]1CCc2ncccc21

conformer  shape                                                                                                                                 relative energy (kcal/mol)
1          H22-N1-C2-O3 172°; N1-C2-C4-N5 0°; C9-C10-C11-C12 59°; C10-C11-C12-C13 171°; C11-C12-C13-C14 -162°                                    0.00
2          H22-N1-C2-O3 8°; N1-C2-C4-N5 -3°; C9-C10-C11-C12 -74°; C10-C11-C12-C13 168°; C11-C12-C13-C14 58°                                      0.21
3          H22-N1-C2-O3 12°; N1-C2-C4-N5 7°; C9-C10-C11-C12 157°; C10-C11-C12-C13 178°; C11-C12-C13-C14 62°                                      0.42
4          H22-N1-C2-O3 -4°; N1-C2-C4-N5 -169°; C9-C10-C11-C12 162°; C10-C11-C12-C13 -60°; C11-C12-C13-C14 -60°; hydrogen bond N5-H···O3 2.15 Å  1.28
5          H22-N1-C2-O3 7°; N1-C2-C4-N5 -174°; C9-C10-C11-C12 -72°; C10-C11-C12-C13 169°; C11-C12-C13-C14 61°; hydrogen bond N5-H···O3 2.13 Å    1.37

NC(=O)[C@@H]1NCCCC[C@H]1CC[C@H]1CCc2ncccc21

conformer  shape                                                                                                  relative energy (kcal/mol)
1          H22-N1-C2-O3 172°; N1-C2-C4-N5 -5°; C9-C10-C11-C12 -56°; C10-C11-C12-C13 -176°; C11-C12-C13-C14 -178°  0.00
2          H22-N1-C2-O3 8°; N1-C2-C4-N5 -7°; C9-C10-C11-C12 -60°; C10-C11-C12-C13 -174°; C11-C12-C13-C14 -57°     0.28
3          H22-N1-C2-O3 177°; N1-C2-C4-N5 39°; C9-C10-C11-C12 -56°; C10-C11-C12-C13 -177°; C11-C12-C13-C14 63°    1.72
4          H22-N1-C2-O3 3°; N1-C2-C4-N5 44°; C9-C10-C11-C12 70°; C10-C11-C12-C13 178°; C11-C12-C13-C14 64°        1.76
5          H22-N1-C2-O3 -8°; N1-C2-C4-N5 38°; C9-C10-C11-C12 -141°; C10-C11-C12-C13 -178°; C11-C12-C13-C14 63°    2.17

CC1OCCCO1

conformer  shape                    relative energy (kcal/mol)
1          C1 on C2 equatorial      0.00
2          differs in other angles  5.61

17
CC1OCCCO1 conformer 1, 0.00 kcal/mol
C 0.840 -2.265 0.059
C 0.325 -0.899 -0.288
O 1.228 0.053 0.216
C 0.801 1.372 -0.084
C -0.584 1.617 0.486
C -1.505 0.519 -0.016
O -0.953 -0.756 0.277
H 1.826 -2.412 -0.374
H 0.908 -2.352 1.141
H 0.160 -3.025 -0.319
H 0.240 -0.751 -1.377
H 1.546 2.042 0.339
H 0.787 1.511 -1.173
H -0.956 2.595 0.178
H -0.541 1.586 1.574
H -1.645 0.614 -1.101
H -2.480 0.550 0.462

17
CC1OCCCO1 conformer 2, 5.61 kcal/mol
C 0.842 0.046 -2.106
C -0.032 -0.506 -1.009
O -0.896 0.520 -0.591
C -1.485 0.193 0.662
C -0.415 0.273 1.752
C 0.925 -0.029 1.086
O 0.732 -1.011 0.076
H 0.225 0.394 -2.932
H 1.515 -0.732 -2.460
H 1.427 0.883 -1.730
H -0.618 -1.364 -1.357
H -2.292 0.903 0.818
H -1.911 -0.813 0.610
H -0.389 1.265 2.205
H -0.627 -0.452 2.538
H 1.647 -0.449 1.781
H 1.351 0.880 0.656

COC(F)(F)c1ccncn1

conformer  shape                               relative energy (kcal/mol)
1          C1-O2-C3-F4 -64°; O2-C3-C6-C7 113°  0.00
2          C1-O2-C3-F4 175°; O2-C3-C6-C7 -98°  1.50
3          C1-O2-C3-F4 65°; O2-C3-C6-C7 143°   1.53

17
COC(F)(F)c1ccncn1 conformer 1, 0.00 kcal/mol
C 2.805 0.999 -0.818
O 1.644 0.593 -0.082
C 0.584 0.258 -0.837
F 0.135 1.332 -1.550
F 0.908 -0.666 -1.772
C -0.525 -0.267 0.050
C -1.716 0.419 0.211
C -2.646 -0.166 1.060
N -2.421 -1.322 1.684
C -1.237 -1.889 1.443
N -0.269 -1.423 0.659
H 3.514 1.338 -0.073
H 3.215 0.156 -1.369
H 2.564 1.812 -1.498
H -1.908 1.351 -0.294
H -3.603 0.304 1.245
H -1.043 -2.829 1.940

17
COC(F)(F)c1ccncn1 conformer 2, 1.50 kcal/mol
C -1.414 -0.563 2.011
O -1.858 0.355 1.007
C -1.514 0.054 -0.271
F -2.123 0.977 -1.036
F -2.013 -1.149 -0.633
C -0.020 0.081 -0.551
C 0.576 1.191 -1.129
C 1.948 1.118 -1.322
N 2.667 0.051 -0.971
C 1.984 -0.949 -0.416
N 0.673 -0.995 -0.184
H -1.649 -1.586 1.728
H -1.960 -0.289 2.907
H -0.344 -0.467 2.181
H 0.002 2.054 -1.424
H 2.490 1.937 -1.776
H 2.554 -1.820 -0.124

17
COC(F)(F)c1ccncn1 conformer 3, 1.53 kcal/mol
C -1.267 2.131 -0.190
O -1.710 1.190 0.787
C -0.742 0.412 1.308
F 0.152 1.167 2.014
F -1.339 -0.397 2.196
C 0.038 -0.440 0.315
C 1.395 -0.674 0.467
C 1.982 -1.512 -0.472
N 1.292 -2.066 -1.469
C -0.006 -1.765 -1.512
N -0.676 -0.978 -0.673
H -0.897 1.620 -1.077
H -2.142 2.716 -0.448
H -0.499 2.781 0.223
H 1.961 -0.230 1.269
H 3.037 -1.747 -0.425
H -0.578 -2.208 -2.315